**Calculated isomers of C10H10O2S (gas phase, 298.15 K, ±0.6 kcal/mol)**

isomer: ΔH relative to the lowest isomer listed (kcal/mol)
C=C[C@H](C=O)S/C=C\c1ccco1: 55.3
C=C(/C=C/C(=O)OC)c1cccs1: 26.7
C=C(/C=C/c1cccs1)C(=O)OC: 26.5
O=C1OC[C@H](S)[C@H]1c1ccccc1: 0.0